## Electron affinities of radicals, computed (gas phase, 298.15 K, ±0.03 eV)

radical,anion,electron affinity (eV)
[CH2]C(=O)Nc1ccc2nc(N(C)C)[nH]c2c1,[CH2-]C(=O)Nc1ccc2nc(N(C)C)[nH]c2c1,1.928
CC(=O)[N]c1ccc2nc(N(C)C)[nH]c2c1,CC(=O)[N-]c1ccc2nc(N(C)C)[nH]c2c1,2.407
CC(=O)Nc1ccc2c(c1)[N]C(N(C)C)=N2,CC(=O)Nc1ccc2nc(N(C)C)[n-]c2c1,2.698